Computed conformers (isolated molecules, atoms numbered as in the SMILES, hydrogens last, machine-learned potential, ±0.4 kJ/mol):

C=C[C@H](OC)OC/C=C/c1ccc([N+](=O)[O-])cc1

conformer	shape	energy above the lowest (kJ/mol)
1	C1-C2-C3-O4 130°; C2-C3-O4-C5 -61°; C2-C3-O6-C7 -173°; C3-O6-C7-C8 173°; O6-C7-C8-C9 124°	0.0
2	C1-C2-C3-O4 -24°; C2-C3-O4-C5 -70°; C2-C3-O6-C7 -169°; C3-O6-C7-C8 -170°; O6-C7-C8-C9 1°	1.4
3	C1-C2-C3-O4 -5°; C2-C3-O4-C5 170°; C2-C3-O6-C7 58°; C3-O6-C7-C8 -102°; O6-C7-C8-C9 128°	1.6
4	C1-C2-C3-O4 -113°; C2-C3-O4-C5 79°; C2-C3-O6-C7 -167°; C3-O6-C7-C8 84°; O6-C7-C8-C9 5°	2.8
5	C1-C2-C3-O4 -142°; C2-C3-O4-C5 172°; C2-C3-O6-C7 57°; C3-O6-C7-C8 176°; O6-C7-C8-C9 -126°	3.6

C=C[C@H](OC)OC/C=C\c1ccc([N+](=O)[O-])cc1

conformer	shape	energy above the lowest (kJ/mol)
1	C1-C2-C3-O4 -6°; C2-C3-O4-C5 170°; C2-C3-O6-C7 68°; C3-O6-C7-C8 -156°; O6-C7-C8-C9 -96°	0.0
2	C1-C2-C3-O4 133°; C2-C3-O4-C5 -60°; C2-C3-O6-C7 -177°; C3-O6-C7-C8 156°; O6-C7-C8-C9 95°	0.9
3	C1-C2-C3-O4 131°; C2-C3-O4-C5 -61°; C2-C3-O6-C7 -173°; C3-O6-C7-C8 72°; O6-C7-C8-C9 -137°	2.7
4	C1-C2-C3-O4 -112°; C2-C3-O4-C5 82°; C2-C3-O6-C7 -175°; C3-O6-C7-C8 75°; O6-C7-C8-C9 -114°	4.5
5	C1-C2-C3-O4 -27°; C2-C3-O4-C5 -68°; C2-C3-O6-C7 -170°; C3-O6-C7-C8 -177°; O6-C7-C8-C9 -95°	4.9

C[Si](C)(C)CC(=O)/C=C/C1CCC1

conformer	shape	energy above the lowest (kJ/mol)
1	C1-Si2-C5-C6 62°; Si2-C5-C6-O7 -87°; C5-C6-C8-C9 -177°; C8-C9-C10-C11 -128°	0.0
2	C1-Si2-C5-C6 -61°; Si2-C5-C6-O7 -91°; C5-C6-C8-C9 -178°; C8-C9-C10-C11 -118°	0.5
3	C1-Si2-C5-C6 -61°; Si2-C5-C6-O7 -82°; C5-C6-C8-C9 2°; C8-C9-C10-C11 48°	7.0